# Electron affinities of radicals, calculated (gas phase, 298.15 K, ±0.02 eV)

| radical | anion | electron affinity (eV) |
| --- | --- | --- |
| [S]c1cccc(NCBr)c1 | [S-]c1cccc(NCBr)c1 | 2.566 |
| CSC(=O)[CH]Br | CSC(=O)[CH-]Br | 2.359 |
| [C]#CCC(CN)Cc1ccc(C)cc1 | [C-]#CCC(CN)Cc1ccc(C)cc1 | 3.142 |
| C#CCC(C[NH])Cc1ccc(C)cc1 | C#CCC(C[NH-])Cc1ccc(C)cc1 | 1.166 |
| [CH2]C(=O)NCSCc1ccco1 | [CH2-]C(=O)NCSCc1ccco1 | 2.004 |
| CC(=O)[N]CSCc1ccco1 | CC(=O)[N-]CSCc1ccco1 | 3.088 |
| [O]c1nccc(C2CC2)n1 | [O-]c1nccc(C2CC2)n1 | 3.189 |
| [CH2]S(=O)(=O)CCCC[N+](=O)[O-] | [CH2-]S(=O)(=O)CCCC[N+](=O)[O-] | 2.563 |
| CS(=O)(=O)[CH]CCC[N+](=O)[O-] | CS(=O)(=O)[CH-]CCC[N+](=O)[O-] | 2.426 |
| CC(C)(C)CC=CCC[NH] | CC(C)(C)CC=CCC[NH-] | 0.877 |
| [C]#CCC(O)CCc1ccccc1 | [C-]#CCC(O)CCc1ccccc1 | 3.322 |
| C#CCC([O])CCc1ccccc1 | C#CCC([O-])CCc1ccccc1 | 2.441 |
| [CH2]C(=O)OCSC(C)=O | [CH2-]C(=O)OCSC(C)=O | 2.112 |
| [CH2]C(=O)SCOC(C)=O | [CH2-]C(=O)SCOC(C)=O | 2.466 |
| [CH2]C(=O)NC1C(=O)OCC1C1CC1 | [CH2-]C(=O)NC1C(=O)OCC1C1CC1 | 1.914 |
| CC(=O)[N]C1C(=O)OCC1C1CC1 | CC(=O)[N-]C1C(=O)OCC1C1CC1 | 3.115 |
| CC(=O)N[C]1C(=O)OCC1C1CC1 | CC(=O)N[C-]1C(=O)OCC1C1CC1 | 1.892 |